Calculated conformers (gas phase, atoms numbered as in the SMILES, hydrogens last, ±0.004 eV):

CC(C)(C)CC(=O)CO[C@@H]1C[C@H](/N=N/c2cnnc(Cl)c2F)S1:

conformer: shape | relative energy (eV)
- 1: C1-C2-C5-C6 -61°; C2-C5-C6-O7 -1°; C5-C6-C8-O9 26°; C6-C8-O9-C10 -169°; C8-O9-C10-C11 172° | 0.000
- 2: C1-C2-C5-C6 -68°; C2-C5-C6-O7 72°; C5-C6-C8-O9 174°; C6-C8-O9-C10 72°; C8-O9-C10-C11 169° | 0.069
- 3: C1-C2-C5-C6 60°; C2-C5-C6-O7 68°; C5-C6-C8-O9 -160°; C6-C8-O9-C10 -101°; C8-O9-C10-C11 49° | 0.076
- 4: C1-C2-C5-C6 -66°; C2-C5-C6-O7 81°; C5-C6-C8-O9 1°; C6-C8-O9-C10 -178°; C8-O9-C10-C11 174° | 0.090
- 5: C1-C2-C5-C6 171°; C2-C5-C6-O7 68°; C5-C6-C8-O9 -179°; C6-C8-O9-C10 -66°; C8-O9-C10-C11 -151° | 0.124

CC(C)(C)CC(=O)N(CCBr)c1nnon1:

- 1: C1-C2-C5-C6 -178°; C2-C5-C6-O7 86°; C5-C6-N8-C9 173°; C6-N8-C9-C10 79°; N8-C9-C10-Br11 63° | 0.000
- 2: C1-C2-C5-C6 65°; C2-C5-C6-O7 -12°; C5-C6-N8-C9 -177°; C6-N8-C9-C10 -77°; N8-C9-C10-Br11 -62° | 0.006
- 3: C1-C2-C5-C6 -179°; C2-C5-C6-O7 84°; C5-C6-N8-C9 173°; C6-N8-C9-C10 -80°; N8-C9-C10-Br11 180° | 0.022
- 4: C1-C2-C5-C6 63°; C2-C5-C6-O7 -4°; C5-C6-N8-C9 180°; C6-N8-C9-C10 84°; N8-C9-C10-Br11 -180° | 0.032
- 5: C1-C2-C5-C6 -60°; C2-C5-C6-O7 -7°; C5-C6-N8-C9 -172°; C6-N8-C9-C10 106°; N8-C9-C10-Br11 -55° | 0.056